Reaction enthalpies from bond strengths (computed, isolated molecules, 298.15 K, bond dissociation enthalpies in kJ/mol, ±2 kJ/mol)

COP(C)(=O)OCC=O + ClCl -> Cl + COP(C)(=O)OC(Cl)C=O: ΔH -116 kJ/mol
  broken: H-C in COP(C)(=O)OCC=O 373, Cl-Cl in ClCl 242
  formed: H-Cl in Cl 431, C-Cl in COP(C)(=O)OC(Cl)C=O 300